# Effects of one substituent (calculated, isolated molecules, 298.15 K, ±2 kJ/mol)

## Deprotonation enthalpy

| substituent | molecule | product | deprotonation enthalpy (kJ/mol) |
| --- | --- | --- | --- |
| fluoro | O=CCC(O)CF | O=C[CH-]C(O)CF | 1465 |
| aminomethyl | NCCC(O)CC=O | NCCC(O)[CH-]C=O | 1482 |
| methoxycarbonyl | COC(=O)CC(O)CC=O | COC(=O)CC(O)[CH-]C=O | 1471 |
| chloro | O=CCC(O)CCl | O=C[CH-]C(O)CCl | 1457 |
| carboxy | O=CCC(O)CC(=O)O | O=C[CH-]C(O)CC(=O)O | 1417 |
| tert-butyl | CC(C)(C)CC(O)CC=O | CC(C)(C)CC(O)[CH-]C=O | 1477 |
| isopropyl | CC(C)CC(O)CC=O | CC(C)CC(O)[CH-]C=O | 1481 |
| nitro | O=CCC(O)C[N+](=O)[O-] | O=C[CH-]C(O)C[N+](=O)[O-] | 1429 |
| trifluoromethyl | O=CCC(O)CC(F)(F)F | O=C[CH-]C(O)CC(F)(F)F | 1453 |
| ethynyl | C#CCC(O)CC=O | C#CCC(O)[CH-]C=O | 1471 |
| acetoxy | CC(=O)OCC(O)CC=O | CC(=O)OCC(O)[CH-]C=O | 1462 |
| cyclopropyl | O=CCC(O)CC1CC1 | O=C[CH-]C(O)CC1CC1 | 1481 |

## Proton affinity

| substituent | molecule | product | proton affinity (kJ/mol) |
| --- | --- | --- | --- |
| 2-thienyl | N#CC(N)(Cc1cccs1)Oc1ccccc1 | [NH+]#CC(N)(Cc1cccs1)Oc1ccccc1 | 810 |
| acetoxy | CC(=O)OCC(N)(C#N)Oc1ccccc1 | CC(=O)OCC(N)(C#[NH+])Oc1ccccc1 | 804 |
| fluoro | N#CC(N)(CF)Oc1ccccc1 | [NH+]#CC(N)(CF)Oc1ccccc1 | 789 |
| chloro | N#CC(N)(CCl)Oc1ccccc1 | [NH+]#CC(N)(CCl)Oc1ccccc1 | 785 |
| H | CC(N)(C#N)Oc1ccccc1 | CC(N)(C#[NH+])Oc1ccccc1 | 802 |
| amino | N#CC(N)(CN)Oc1ccccc1 | [NH+]#CC(N)(CN)Oc1ccccc1 | 808 |

| substituent | molecule | product | proton affinity (kJ/mol) |
| --- | --- | --- | --- |
| trifluoromethyl | CC(=O)Oc1nc(C(F)(F)F)co1 | CC(=O)Oc1[nH+]c(C(F)(F)F)co1 | 871 |
| chloro | CC(=O)Oc1nc(Cl)co1 | CC(=O)Oc1[nH+]c(Cl)co1 | 889 |
| mercapto | CC(=O)Oc1nc(S)co1 | CC(=O)Oc1[nH+]c(S)co1 | 909 |
| nitro | CC(=O)Oc1nc([N+](=O)[O-])co1 | CC(=O)Oc1[nH+]c([N+](=O)[O-])co1 | 854 |
| carbamoyl | CC(=O)Oc1nc(C(N)=O)co1 | CC(=O)Oc1[nH+]c(C(N)=O)co1 | 898 |
| acetamido | CC(=O)Nc1coc(OC(C)=O)n1 | CC(=O)Nc1coc(OC(C)=O)[nH+]1 | 921 |
| vinyl | C=Cc1coc(OC(C)=O)n1 | C=Cc1coc(OC(C)=O)[nH+]1 | 920 |
| methyl | CC(=O)Oc1nc(C)co1 | CC(=O)Oc1[nH+]c(C)co1 | 927 |
| amino | CC(=O)Oc1nc(N)co1 | CC(=O)Oc1[nH+]c(N)co1 | 919 |
| cyano | CC(=O)Oc1nc(C#N)co1 | CC(=O)Oc1[nH+]c(C#N)co1 | 859 |
| acetyl | CC(=O)Oc1nc(C(C)=O)co1 | CC(=O)Oc1[nH+]c(C(C)=O)co1 | 908 |
| phenyl | CC(=O)Oc1nc(-c2ccccc2)co1 | CC(=O)Oc1[nH+]c(-c2ccccc2)co1 | 928 |